**Isomers (calculated, isolated molecules, 298.15 K)**

C8H9F3 (±0.2 kcal/mol)

isomer: ΔH relative to the lowest isomer listed (kcal/mol)
FC/C=C/C=C\C=C/C(F)F: 3.5
FC/C=C/C=C/C=C\C(F)F: 1.8
FC/C=C/C=C\C=C\C(F)F: 1.3
FC/C=C/C=C/C=C/C(F)F: 0.0

C11H22N2 (±0.6 kcal/mol)

C=C[C@@H](C[C@@H](C=C)N(C)C)N(C)C: 17.3
C=C[C@H](N/C=C\N(C)C)C(C)(C)C: 0.4
C=C[C@H](N/C=C/C(C)(C)C)N(C)C: 0.0

C5H11O5P (±0.5 kcal/mol)

C=C(C)[C@H](CO)OP(=O)(O)O: 1.1
C=C(C)[C@H](O)COP(=O)(O)O: 0.0

C13H20N2O3 (±0.3 kcal/mol)

C=C[C@]1(C(N)=O)C[C@@H]2C[C@H](C(C)=O)O[C@@]2(CN)C1: 15.2
C=C[C@]1(C(N)=O)C[C@H]2C[C@@H](C(C)=O)O[C@@]2(CN)C1: 2.0
C=C[C@]1(C(N)=O)C[C@@H]2C[C@H](C(C)=O)O[C@]2(CN)C1: 0.9
C=C[C@]1(C(N)=O)C[C@H]2C[C@H](C(C)=O)O[C@@]2(CN)C1: 0.0